**Heats of reaction, calculated (gas phase, 298.15 K, ±2 kJ/mol)**

| reaction | ΔH (kJ/mol) |
| --- | --- |
| C[Si](C)(C)C(O)CO → C[Si](C)(C)C(=O)CO + hydrogen, [H][H] | 68 |
| CC(=O)CSCCl + water, O → CC(O)(O)CSCCl | -32 |
| C=CCSC=CC#N + bromine, BrBr → C=CCSC(Br)C(Br)C#N | -73 |
| NCC(F)CC(F)F + methane, C → CCC(F)CN + FCF | 37 |